Heats of reaction (calculated, gas phase, 298.15 K, ±0.04 eV)

{"reaction": "CC(O)c1cc(C(F)F)ccc1[Si](C)(C)CC(F)(F)F + C ⇌ CCO + Cc1cc(C(F)F)ccc1[Si](C)(C)CC(F)(F)F", "delta_h_ev": 0.291, "delta_g_ev": 0.125}
{"reaction": "CC(=O)C[SiH2]CCF + C#N ⇌ CC(O)(C#N)C[SiH2]CCF", "delta_h_ev": -0.320, "delta_g_ev": 0.191}